## Calculated conformers of CS(=O)(=O)c1ncnc(C#Cc2ccccc2CCO)n1 (isolated molecules, atoms numbered as in the SMILES, hydrogens last, machine-learned potential, ±0.004 eV)

conformer	shape	energy above the lowest (eV)
1	C1-S2-C5-N6 -33°; C16-C17-C18-C19 -99°; C17-C18-C19-O20 178°; C18-C19-O20-H34 85°; hydrogen bond O20-H···O4 2.25 Å	0.000
2	C1-S2-C5-N6 -176°; C16-C17-C18-C19 -90°; C17-C18-C19-O20 -64°; C18-C19-O20-H34 -65°; hydrogen bond O20-H···N8 2.26 Å	0.050
3	C1-S2-C5-N6 0°; C16-C17-C18-C19 -95°; C17-C18-C19-O20 63°; C18-C19-O20-H34 -66°	0.059
4	C1-S2-C5-N6 -174°; C16-C17-C18-C19 96°; C17-C18-C19-O20 -63°; C18-C19-O20-H34 65°	0.064
5	C1-S2-C5-N6 8°; C16-C17-C18-C19 96°; C17-C18-C19-O20 -63°; C18-C19-O20-H34 64°	0.068